**Reaction thermochemistry (calculated, gas phase, 298.15 K, ±0.04 eV)**

reaction: reaction enthalpy (eV) | ΔG (eV)
O=C(C=CCS)Cc1ccccc1 + C=CC=C (1,3-butadiene) ⇌ O=C(Cc1ccccc1)C1CC=CCC1CS: -1.697 | -1.016
O=C(C=CCS)Cc1ccccc1 + Cl (hydrogen chloride) ⇌ O=C(Cc1ccccc1)CC(Cl)CS: -0.684 | -0.180